Bond lengths and angles, computed (isolated molecules, atoms numbered as in the SMILES, hydrogens last):

**C#C[C@@H]1CO[C@@H](Cl)[C@@H]2C[C@@H](C(=O)Cc3ccccc3)C[C@H]2C1**

bond: length (Å)
C1#C2: 1.206
C2-C3: 1.466
C3-C4: 1.533
C4-O5: 1.423
O5-C6: 1.376
C6-Cl7: 1.829
C6-C8: 1.513
C8-C9: 1.525
C9-C10: 1.537
C10-C11: 1.521
C11=O12: 1.213
C11-C13: 1.520
C13-C14: 1.515
C14:C15: 1.393
C15:C16: 1.391
C16:C17: 1.389
C17:C18: 1.391
C18:C19: 1.390
C10-C20: 1.531
C20-C21: 1.551
C21-C22: 1.524
C22-C3: 1.537
C21-C8: 1.542
C19:C14: 1.396

angle: value (degrees)
C1-C2-C3: 179.1
C2-C3-C4: 110.0
C2-C3-C22: 111.0
C4-C3-C22: 114.3
C3-C4-O5: 111.9
C4-O5-C6: 116.9
O5-C6-Cl7: 110.7
O5-C6-C8: 115.4
Cl7-C6-C8: 107.8
C6-C8-C9: 114.1
C6-C8-C21: 113.1
C9-C8-C21: 104.8
C8-C9-C10: 101.7
C9-C10-C11: 110.4

**C#C[C@@H]1CO[C@H](Cl)[C@@H]2C[C@@H](C(=O)Cc3ccccc3)C[C@@H]2C1**

bond: length (Å)
C1#C2: 1.206
C2-C3: 1.464
C3-C4: 1.532
C4-O5: 1.419
O5-C6: 1.383
C6-Cl7: 1.826
C6-C8: 1.519
C8-C9: 1.547
C9-C10: 1.526
C10-C11: 1.518
C11=O12: 1.213
C11-C13: 1.521
C13-C14: 1.515
C14:C15: 1.393
C15:C16: 1.392
C16:C17: 1.390
C17:C18: 1.392
C18:C19: 1.390
C10-C20: 1.534
C20-C21: 1.529
C21-C22: 1.521
C22-C3: 1.535
C21-C8: 1.553
C19:C14: 1.396

angle: value (degrees)
C1-C2-C3: 178.0
C2-C3-C4: 107.2
C2-C3-C22: 110.4
C4-C3-C22: 112.6
C3-C4-O5: 115.6
C4-O5-C6: 119.8
O5-C6-Cl7: 111.7
O5-C6-C8: 115.4
Cl7-C6-C8: 111.8
C6-C8-C9: 111.2
C6-C8-C21: 119.0
C9-C8-C21: 105.7
C8-C9-C10: 105.5
C9-C10-C11: 112.0

**C#C[C@@H]1CO[C@@H](/N=C(/C)c2ncnc(S(=O)(=O)CCl)c2CN)C1**

bond: length (Å)
C1#C2: 1.205
C2-C3: 1.462
C3-C4: 1.529
C4-O5: 1.423
O5-C6: 1.429
C6-N7: 1.436
N7=C8: 1.270
C8-C9: 1.499
C8-C10: 1.506
C10:N11: 1.331
N11:C12: 1.336
C12:N13: 1.324
N13:C14: 1.336
C14-S15: 1.791
S15=O16: 1.432
S15=O17: 1.431
S15-C18: 1.786
C18-Cl19: 1.758
C14:C20: 1.382
C20-C21: 1.505
C21-N22: 1.463
C6-C23: 1.533
C23-C3: 1.532
C20:C10: 1.407

angle: value (degrees)
C1-C2-C3: 178.7
C2-C3-C4: 111.8
C2-C3-C23: 112.0
C4-C3-C23: 100.0
C3-C4-O5: 104.9
C4-O5-C6: 110.0
O5-C6-N7: 116.0
O5-C6-C23: 106.1
N7-C6-C23: 109.8
C6-N7-C8: 123.4
N7-C8-C9: 119.9
N7-C8-C10: 127.2
C9-C8-C10: 112.9
C8-C10-N11: 114.9

**C#C[C@@H]1CO[C@H](/N=C(/C)c2ncnc(S(=O)(=O)CCl)c2CN)C1**

bond: length (Å)
C1#C2: 1.205
C2-C3: 1.456
C3-C4: 1.528
C4-O5: 1.422
O5-C6: 1.431
C6-N7: 1.436
N7=C8: 1.270
C8-C9: 1.498
C8-C10: 1.504
C10:N11: 1.332
N11:C12: 1.331
C12:N13: 1.328
N13:C14: 1.331
C14-S15: 1.791
S15=O16: 1.432
S15=O17: 1.432
S15-C18: 1.786
C18-Cl19: 1.757
C14:C20: 1.385
C20-C21: 1.508
C21-N22: 1.463
C6-C23: 1.530
C23-C3: 1.529
C20:C10: 1.405

angle: value (degrees)
C1-C2-C3: 178.7
C2-C3-C4: 113.7
C2-C3-C23: 114.5
C4-C3-C23: 100.5
C3-C4-O5: 104.7
C4-O5-C6: 110.3
O5-C6-N7: 116.6
O5-C6-C23: 106.0
N7-C6-C23: 110.1
C6-N7-C8: 124.1
N7-C8-C9: 120.0
N7-C8-C10: 126.4
C9-C8-C10: 113.6
C8-C10-N11: 115.4

**C#C[C@@H]1CO[C@@H](OC)[C@]1(CCO)Nc1cccc(OC)c1**

bond: length (Å)
C1#C2: 1.206
C2-C3: 1.456
C3-C4: 1.526
C4-O5: 1.424
O5-C6: 1.404
C6-O7: 1.404
O7-C8: 1.421
C6-C9: 1.544
C9-C10: 1.546
C10-C11: 1.523
C11-O12: 1.417
C9-N13: 1.457
N13-C14: 1.396
C14:C15: 1.393
C15:C16: 1.396
C16:C17: 1.380
C17:C18: 1.398
C18-O19: 1.359
O19-C20: 1.413
C18:C21: 1.386
C9-C3: 1.550
C21:C14: 1.407

angle: value (degrees)
C1-C2-C3: 177.8
C2-C3-C4: 113.6
C2-C3-C9: 114.3
C4-C3-C9: 102.2
C3-C4-O5: 105.2
C4-O5-C6: 111.0
O5-C6-O7: 111.2
O5-C6-C9: 107.4
O7-C6-C9: 109.2
C6-O7-C8: 112.6
C6-C9-C10: 115.6
C6-C9-N13: 106.8
C6-C9-C3: 99.4
C10-C9-N13: 113.6